## Bonds broken and formed, calculated (gas phase, 298.15 K, bond dissociation enthalpies in kcal/mol, ±0.5 kcal/mol)

COCC(=O)F + F → FF + COCC=O; broken F-C in COCC(=O)F 120.4, F-H in F 136.3; formed F-F in FF 38.3, C-H in COCC=O 88.8; ΔH 256.7 - 127.1 = 129.6 kcal/mol

COCC(=O)C(=O)CCC(=O)O + O → COCC(=O)O + O=CCCC(=O)O; broken C-C in COCC(=O)C(=O)CCC(=O)O 73.4, O-H in O 118.6; formed C-O in COCC(=O)O 108.2, C-H in O=CCCC(=O)O 90.3; ΔH 192.0 - 198.5 = -6.5 kcal/mol